Calculated positions (Å) and forces (eV/Å, ±0.009), one bond to hydrogen stretched or pressed. Atoms in the order of the SMILES, hydrogens last

| molecule | bond | relaxed length (Å) | length (Å) | force on H, away from its neighbour (eV/Å) | energy above the relaxed shape (eV) |
| --- | --- | --- | --- | --- | --- |
| CCC(=C=O)CC | C2–H11 | 1.092 | 0.962 | 6.200 | 0.356 |

## CCC(=C=O)CC

17
positions, forces
C -1.911 0.091 1.683 0.019 0.120 0.003
C -1.448 -0.156 0.255 1.410 5.478 1.633
C 0.036 0.021 0.047 0.107 0.084 0.053
C 0.811 0.372 1.049 -0.020 -0.003 -0.041
O 1.502 0.684 1.939 0.006 0.004 0.014
C 0.624 -0.215 -1.322 0.015 -0.012 0.004
C 2.128 0.003 -1.400 -0.020 -0.006 0.018
H -2.986 -0.053 1.768 -0.017 -0.002 0.003
H -1.682 1.109 1.999 -0.012 -0.019 0.018
H -1.424 -0.594 2.377 0.015 -0.015 0.006
H -1.686 -1.049 -0.013 -1.515 -5.768 -1.695
H -1.974 0.519 -0.425 0.009 0.134 0.017
H 0.119 0.446 -2.032 -0.004 0.000 -0.003
H 0.383 -1.237 -1.628 0.009 0.008 -0.015
H 2.656 -0.666 -0.721 -0.001 0.001 0.001
H 2.389 1.027 -1.132 -0.003 -0.004 0.000
H 2.494 -0.184 -2.407 0.001 -0.001 -0.017